**Reaction enthalpies from bond strengths, calculated (gas phase, 298.15 K, bond dissociation enthalpies in kJ/mol, from a machine-learned potential, ±2 kJ/mol)**

Nc1cc(Cl)ccn1 + C -> Cc1cnc(N)cc1Cl + [H][H]; broken C-H in Nc1cc(Cl)ccn1 487, C-H in C 438; formed C-C in Cc1cnc(N)cc1Cl 449, H-H in [H][H] 435; ΔH 925 - 884 = 41 kJ/mol

CCC(Cl)c1ccccc1 + N -> CN + CC(Cl)c1ccccc1; broken C-C in CCC(Cl)c1ccccc1 377, N-H in N 449; formed C-N in CN 352, C-H in CC(Cl)c1ccccc1 425; ΔH 826 - 777 = 49 kJ/mol